**Conformers, calculated (isolated molecules, atoms numbered as in the SMILES, hydrogens last, ±0.4 kJ/mol)**

C[C@H]1[C@H](CNc2ncc[nH]2)CCSCC[C@@H]1O:

conformer: shape | ΔE (kJ/mol)
- 1: C2-C3-C4-N5 -179°; C3-C4-N5-C6 -86°; C4-N5-C6-N7 -121°; C15-C16-O17-H38 167° | 0.0
- 2: C2-C3-C4-N5 -88°; C3-C4-N5-C6 151°; C4-N5-C6-N7 104°; C15-C16-O17-H38 -88°; hydrogen bond N10-H···O17 2.11 Å | 10.7
- 3: C2-C3-C4-N5 -57°; C3-C4-N5-C6 -175°; C4-N5-C6-N7 -132°; C15-C16-O17-H38 169° | 11.9
- 4: C2-C3-C4-N5 166°; C3-C4-N5-C6 176°; C4-N5-C6-N7 140°; C15-C16-O17-H38 59° | 14.0
- 5: C2-C3-C4-N5 -58°; C3-C4-N5-C6 177°; C4-N5-C6-N7 -138°; C15-C16-O17-H38 64° | 14.0

C[C@H]1[C@@H](CNc2ncc[nH]2)CCSCC[C@H]1O:

- 1: C2-C3-C4-N5 60°; C3-C4-N5-C6 80°; C4-N5-C6-N7 57°; C15-C16-O17-H38 125°; hydrogen bond N10-H···O17 2.06 Å | 0.0
- 2: C2-C3-C4-N5 -66°; C3-C4-N5-C6 -50°; C4-N5-C6-N7 125°; C15-C16-O17-H38 -66° | 3.1
- 3: C2-C3-C4-N5 -63°; C3-C4-N5-C6 -90°; C4-N5-C6-N7 -147°; C15-C16-O17-H38 -179° | 3.1
- 4: C2-C3-C4-N5 -167°; C3-C4-N5-C6 -168°; C4-N5-C6-N7 9°; C15-C16-O17-H38 57° | 9.2

C[C@H]1[C@@H](CNc2ncc[nH]2)CCSCC[C@@H]1O:

- 1: C2-C3-C4-N5 -68°; C3-C4-N5-C6 87°; C4-N5-C6-N7 -120°; C15-C16-O17-H38 162°; hydrogen bond O17-H···N7 1.94 Å | 0.0
- 2: C2-C3-C4-N5 57°; C3-C4-N5-C6 -176°; C4-N5-C6-N7 7°; C15-C16-O17-H38 175° | 10.0
- 3: C2-C3-C4-N5 -49°; C3-C4-N5-C6 159°; C4-N5-C6-N7 96°; C15-C16-O17-H38 -163°; hydrogen bond N10-H···O17 2.19 Å | 13.3
- 4: C2-C3-C4-N5 -42°; C3-C4-N5-C6 -65°; C4-N5-C6-N7 41°; C15-C16-O17-H38 -148°; hydrogen bond O17-H···N7 1.90 Å | 17.2
- 5: C2-C3-C4-N5 179°; C3-C4-N5-C6 79°; C4-N5-C6-N7 -10°; C15-C16-O17-H38 -65° | 18.8

C=C(C)/C=C/S(C)(=O)=O:

- 1: C1-C2-C4-C5 180°; C4-C5-S6-C7 -113° | 0.0
- 2: C1-C2-C4-C5 -36°; C4-C5-S6-C7 114° | 12.9
- 3: C1-C2-C4-C5 37°; C4-C5-S6-C7 112° | 13.3